**Calculated geometry (isolated molecules, Å, at the energy minimum)**

22
C8H12N2
C -0.8324 0.1914 -1.1235
C 0.4416 -2.4557 -0.0949
C 0.7832 1.0527 0.3972
H -1.3871 1.5785 -2.6582
N 0.0096 2.4264 -1.4166
C -1.4246 -1.5840 1.3472
H 1.4410 -2.2685 -0.4853
C 0.7711 2.2467 -0.3409
H -1.4889 -0.5875 -1.4840
H -1.4050 -2.4927 1.9486
N 1.5291 3.3305 0.0610
C -0.7754 1.4045 -1.7821
H -1.7708 -0.7627 1.9731
H 0.6584 -1.1836 1.6094
H -0.2281 -2.6053 -0.9423
H 1.4168 0.9635 1.2708
H 0.4637 -3.3795 0.4829
H -2.1513 -1.7268 0.5470
C -0.0257 0.0023 0.0060
C -0.0382 -1.2954 0.7749
H 2.3705 3.1204 0.5677
H 1.6426 4.0247 -0.6579
SMILES: CC(C)c1ccnc(N)c1